# Reaction thermochemistry, calculated (gas phase, 298.15 K, ±2 kJ/mol)

reaction,ΔH (kJ/mol),ΔG (kJ/mol)
O=C(O)BCCCCCl -> C=CCCBC(=O)O + hydrogen chloride (Cl),61.9,16.4
CCCCBC(=O)O -> C=CCCBC(=O)O + hydrogen ([H][H]),126.3,91.0
OB(O)BCCl + hydrogen chloride (Cl) -> CBB(O)O + chlorine (ClCl),119.7,114.2